**Enthalpies of isomers, computed (gas phase, 298.15 K)**

**C4H7NO2S (±0.8 kJ/mol)**

isomer	enthalpy above the lowest of these (kJ/mol)
O=C(O)C[C@H]1N[C@@H]1S	0.0
O=C(O)C[C@H]1N[C@H]1S	3.7

**C4H8O2S (±1.4 kJ/mol)**

isomer	enthalpy above the lowest of these (kJ/mol)
CC(=O)C[S@](C)=O	0.0
COCC(=O)CS	7.6
C/C=C/S(C)(=O)=O	9.8

**C9H17NO (±0.9 kJ/mol)**

isomer	enthalpy above the lowest of these (kJ/mol)
C=CCC/N=C(\CCC)OC	0.0
C=CCC/N=C(/CCC)OC	18.2

**C7H10OS3 (±2 kJ/mol)**

isomer	enthalpy above the lowest of these (kJ/mol)
OCCSSCc1cccs1	0.0
COCSSCc1cccs1	44.0